# Proton affinities (calculated, gas phase, 298.15 K, ±0.5 kcal/mol)

## CCC(=O)C=CCCO

ion formed: atom, proton affinity (kcal/mol)
- CCC(=[OH+])C=CCCO: O, 208.2

## COC(=O)c1cocc1C#N

- COC(=[OH+])c1cocc1C#N: O, 197.5
- COC(=O)c1cocc1C#[NH+]: N, 195.3